Calculated positions (Å), a molecule relaxed and distorted. Atoms in the order of the SMILES, hydrogens last

C=C[C@H]1C=C[C@H](Cl)C=C1

1.87 eV higher:
| atom | x (Å) | y (Å) | z (Å) |
| --- | --- | --- | --- |
| C1 | 2.30 | -1.27 | -1.61 |
| C2 | 1.38 | -0.40 | -1.20 |
| C3 | 0.44 | -0.64 | -0.05 |
| C4 | 0.67 | 0.37 | 1.03 |
| C5 | -0.26 | 1.21 | 1.48 |
| C6 | -1.58 | 0.92 | 1.07 |
| Cl7 | -2.80 | 0.92 | 2.36 |
| C8 | -1.92 | 0.20 | -0.09 |
| C9 | -0.98 | -0.63 | -0.53 |
| H10 | 2.96 | -1.05 | -2.44 |
| H11 | 2.43 | -2.23 | -1.11 |
| H12 | 1.27 | 0.55 | -1.70 |
| H13 | 0.66 | -1.64 | 0.35 |
| H14 | 1.67 | 0.41 | 1.45 |
| H15 | -0.03 | 1.92 | 2.27 |
| H16 | -1.95 | 2.22 | 0.63 |
| H17 | -2.93 | 0.16 | -0.48 |
| H18 | -1.23 | -1.35 | -1.31 |

Relaxed:
| atom | x (Å) | y (Å) | z (Å) |
| --- | --- | --- | --- |
| C1 | 2.30 | -1.27 | -1.61 |
| C2 | 1.38 | -0.40 | -1.20 |
| C3 | 0.44 | -0.64 | -0.05 |
| C4 | 0.67 | 0.37 | 1.03 |
| C5 | -0.26 | 1.21 | 1.48 |
| C6 | -1.66 | 1.22 | 0.97 |
| Cl7 | -2.80 | 0.92 | 2.36 |
| C8 | -1.92 | 0.20 | -0.09 |
| C9 | -0.98 | -0.63 | -0.53 |
| H10 | 2.96 | -1.05 | -2.44 |
| H11 | 2.43 | -2.23 | -1.11 |
| H12 | 1.27 | 0.55 | -1.70 |
| H13 | 0.66 | -1.64 | 0.35 |
| H14 | 1.67 | 0.41 | 1.45 |
| H15 | -0.03 | 1.92 | 2.27 |
| H16 | -1.95 | 2.22 | 0.63 |
| H17 | -2.93 | 0.16 | -0.48 |
| H18 | -1.23 | -1.35 | -1.31 |